**Enthalpies of isomers of C6H11NOS (computed, gas phase, 298.15 K, from a machine-learned potential, ±1.7 kJ/mol)**

{"isomer": "CC(=O)NC/C=C\\CS", "relative_enthalpy_kj_per_mol": 12}
{"isomer": "CSC/C=N/CC(C)=O", "relative_enthalpy_kj_per_mol": 65}
{"isomer": "CSC/C=C/CC(N)=O", "relative_enthalpy_kj_per_mol": 0}